Bonds broken and formed (computed, gas phase, 298.15 K, bond dissociation enthalpies in kJ/mol, from a machine-learned potential, ±2 kJ/mol)

C#CCC(C)(C)F + chloromethane (CCl) → ethane (CC) + C#CCC(C)(F)Cl; broken C-C in C#CCC(C)(C)F 387.2, C-Cl in chloromethane (CCl) 349.7; formed C-C in ethane (CC) 376.5, C-Cl in C#CCC(C)(F)Cl 356.8; ΔH 736.9 - 733.3 = 3.6 kJ/mol

Cn1cncc1[N+](=O)[O-] + hydrogen chloride (Cl) → Cn1cnc(Cl)c1[N+](=O)[O-] + hydrogen ([H][H]); broken C-H in Cn1cncc1[N+](=O)[O-] 495.9, Cl-H in hydrogen chloride (Cl) 431.1; formed C-Cl in Cn1cnc(Cl)c1[N+](=O)[O-] 411.2, H-H in hydrogen ([H][H]) 435.4; ΔH 927.0 - 846.6 = 80.4 kJ/mol

C=CCCC(=O)NO + chlorine (ClCl) → vinyl chloride (C=CCl) + O=C(CCCl)NO; broken C-C in C=CCCC(=O)NO 422.8, Cl-Cl in chlorine (ClCl) 242.0; formed C-Cl in vinyl chloride (C=CCl) 396.0, C-Cl in O=C(CCCl)NO 355.5; ΔH 664.8 - 751.5 = -86.7 kJ/mol

CN(C)C(=O)CCF + hydrogen chloride (Cl) → FCCl + CC(=O)N(C)C; broken C-C in CN(C)C(=O)CCF 373.2, Cl-H in hydrogen chloride (Cl) 431.1; formed C-Cl in FCCl 355.1, C-H in CC(=O)N(C)C 414.4; ΔH 804.3 - 769.5 = 34.8 kJ/mol